# Conformers (computed, gas phase, atoms numbered as in the SMILES, hydrogens last, ±0.1 kcal/mol)

## F[C@H]1CCC[C@H](S)N1

{"conformer": "1", "shape": "C5-C6-S7-H17 -63°; F1 on C2 axial; S7 on C6 equatorial", "relative_energy_kcal_per_mol": 0.00}
{"conformer": "2", "shape": "C5-C6-S7-H17 157°; F1 on C2 axial; S7 on C6 equatorial", "relative_energy_kcal_per_mol": 1.59}
{"conformer": "3", "shape": "C5-C6-S7-H17 177°; F1 on C2 axial; S7 on C6 equatorial", "relative_energy_kcal_per_mol": 5.08}
{"conformer": "4", "shape": "C5-C6-S7-H17 -56°", "relative_energy_kcal_per_mol": 5.82}
{"conformer": "5", "shape": "C5-C6-S7-H17 157°", "relative_energy_kcal_per_mol": 6.53}

## F[C@H]1CCC[C@@H](S)N1

{"conformer": "1", "shape": "C5-C6-S7-H17 74°; F1 on C2 axial; S7 on C6 axial", "relative_energy_kcal_per_mol": 0.00}
{"conformer": "2", "shape": "C5-C6-S7-H17 -80°; F1 on C2 axial; S7 on C6 axial", "relative_energy_kcal_per_mol": 0.97}
{"conformer": "3", "shape": "C5-C6-S7-H17 176°; F1 on C2 axial; S7 on C6 axial", "relative_energy_kcal_per_mol": 2.29}
{"conformer": "4", "shape": "C5-C6-S7-H17 61°", "relative_energy_kcal_per_mol": 3.06}
{"conformer": "5", "shape": "C5-C6-S7-H17 178°; F1 on C2 equatorial; S7 on C6 equatorial", "relative_energy_kcal_per_mol": 4.83}

## N#C[C@H]1CCC[C@@H](C(=O)O)N1

{"conformer": "1", "shape": "C6-C7-C8-O9 143°; C7-C8-O10-H20 -177°; C2 on C3 equatorial; C8 on C7 equatorial", "relative_energy_kcal_per_mol": 0.00}
{"conformer": "2", "shape": "C6-C7-C8-O9 -19°; C7-C8-O10-H20 179°; C2 on C3 equatorial; C8 on C7 equatorial", "relative_energy_kcal_per_mol": 0.34}
{"conformer": "3", "shape": "C6-C7-C8-O9 -83°; C7-C8-O10-H20 3°; C2 on C3 equatorial; C8 on C7 equatorial; hydrogen bond O10-H···N11 2.02 Å", "relative_energy_kcal_per_mol": 1.20}
{"conformer": "4", "shape": "C6-C7-C8-O9 -89°; C7-C8-O10-H20 -178°; C2 on C3 equatorial; C8 on C7 equatorial", "relative_energy_kcal_per_mol": 1.47}
{"conformer": "5", "shape": "C6-C7-C8-O9 108°; C7-C8-O10-H20 178°; hydrogen bond N11-H···O9 2.17 Å", "relative_energy_kcal_per_mol": 3.79}

## N#C[C@H]1CCC[C@@H](C=O)N1

{"conformer": "1", "shape": "C6-C7-C8-O9 138°; C2 on C3 equatorial; C8 on C7 equatorial", "relative_energy_kcal_per_mol": 0.00}
{"conformer": "2", "shape": "C6-C7-C8-O9 106°; C2 on C3 equatorial; C8 on C7 equatorial", "relative_energy_kcal_per_mol": 1.04}
{"conformer": "3", "shape": "C6-C7-C8-O9 -13°; C2 on C3 equatorial; C8 on C7 equatorial", "relative_energy_kcal_per_mol": 1.18}
{"conformer": "4", "shape": "C6-C7-C8-O9 116°; hydrogen bond N10-H···O9 2.17 Å", "relative_energy_kcal_per_mol": 3.67}
{"conformer": "5", "shape": "C6-C7-C8-O9 123°", "relative_energy_kcal_per_mol": 5.38}